Calculated geometry and vibrations (isolated molecules, Å, at the energy minimum)

NNc1cncc(C(F)(F)F)c1, C6H6F3N3:

18
NNc1cncc(C(F)(F)F)c1 C6H6F3N3
H 0.53 2.40 1.70
H -2.66 1.40 -0.71
F -1.33 -2.22 -1.57
H 0.68 -1.29 -0.51
H 1.88 -1.67 1.47
H 2.23 0.81 2.07
C 0.08 1.68 1.01
N 2.06 0.31 1.21
F -3.06 -0.92 -1.60
C -1.06 -0.05 -0.71
N 2.60 -0.98 1.27
F -1.43 -0.59 -2.97
C 0.19 -0.37 -0.21
N -1.11 1.99 0.53
C -1.68 1.13 -0.33
C -1.73 -0.95 -1.71
C 0.79 0.51 0.68
H 3.01 -1.20 0.37

Harmonic vibrations (cm^-1): 8, 106, 124, 137, 208, 252, 316, 337, 364, 404, 446, 476, 530, 548, 591, 645, 654, 691, 727, 764, 895, 898, 914, 953, 971, 1032, 1108, 1145, 1181, 1198, 1221, 1276, 1293, 1326, 1360, 1377, 1455, 1494, 1540, 1629, 1655, 1694, 3151, 3204, 3215, 3454, 3567, 3605
Zero-point energy: 336 kJ/mol
Entropy at 298.15 K (vibrations below 60 cm^-1 counted as 60): 419.5 J/(mol K)
Rotational constants (GHz): 1.583, 0.621, 0.486

NNc1cncc(C=O)n1, C5H6N4O:

16
NNc1cncc(C=O)n1 C5H6N4O
N -0.06 -1.96 0.95
H -1.90 2.30 0.13
H -1.47 -1.60 2.26
C -0.96 2.46 -0.44
C -0.05 1.28 -0.44
C 1.56 -0.82 -0.44
N -1.39 -2.11 1.39
O -0.72 3.50 -1.00
H -2.00 -1.64 0.73
C 1.16 1.31 -1.10
H 2.20 -1.69 -0.42
H 1.48 2.20 -1.63
N -0.49 0.21 0.23
C 0.31 -0.84 0.24
N 1.98 0.24 -1.10
H 0.34 -2.83 0.64

Harmonic vibrations (cm^-1): 96, 121, 157, 179, 202, 255, 261, 428, 460, 469, 520, 595, 642, 676, 759, 806, 893, 946, 959, 1017, 1019, 1050, 1147, 1203, 1247, 1279, 1349, 1378, 1386, 1426, 1490, 1517, 1592, 1631, 1710, 1765, 2968, 3162, 3221, 3467, 3550, 3625
Zero-point energy: 315 kJ/mol
Entropy at 298.15 K (vibrations below 60 cm^-1 counted as 60): 388.5 J/(mol K)
Rotational constants (GHz): 2.478, 0.967, 0.699

NNc1cncc(O)c1, C5H7N3O:

16
NNc1cncc(O)c1 C5H7N3O
H 0.49 -0.36 -1.63
C 0.57 -0.09 0.52
N -1.36 0.95 1.50
C -1.27 0.57 -0.85
H -2.68 1.07 -2.02
C -0.01 -0.01 -0.74
H 2.82 -0.94 -0.96
O -1.82 0.65 -2.09
H 1.70 -2.08 -0.62
H 0.26 0.35 2.61
C -1.91 1.03 0.29
N 1.84 -0.60 0.73
N 2.41 -1.48 -0.22
H -2.90 1.48 0.22
H 2.00 -0.94 1.66
C -0.16 0.40 1.61

Harmonic vibrations (cm^-1): 107, 188, 224, 235, 351, 359, 394, 462, 480, 534, 556, 629, 658, 715, 764, 854, 877, 907, 922, 1022, 1034, 1145, 1188, 1202, 1245, 1296, 1323, 1351, 1366, 1453, 1515, 1541, 1635, 1656, 1694, 3153, 3157, 3212, 3451, 3565, 3604, 3834
Zero-point energy: 334 kJ/mol
Entropy at 298.15 K (vibrations below 60 cm^-1 counted as 60): 363.6 J/(mol K)
Rotational constants (GHz): 2.917, 1.289, 0.902

NNc1cncc(Oc2ccccc2CCO)c1O, C13H15N3O3:

34
NNc1cncc(Oc2ccccc2CCO)c1O C13H15N3O3
C 1.42 -0.68 2.72
C 0.15 0.37 -3.20
H 0.12 1.12 3.86
C 0.63 -2.62 0.96
H 2.03 1.40 -3.39
H -0.18 1.01 -4.02
O 1.22 0.99 1.06
N 0.95 -3.00 2.20
H 0.31 -3.38 0.26
C -0.86 -0.42 -1.01
C -1.92 -0.51 -0.11
C 1.44 0.93 -2.61
N 1.91 0.26 3.64
H 2.03 0.13 -2.16
H 0.55 2.49 -1.82
N 1.09 1.39 3.90
H 0.38 -0.61 -3.64
H 1.12 1.13 0.10
C 1.32 -2.03 3.04
C -3.31 0.71 -1.65
C -3.14 0.05 -0.44
H 1.25 2.04 3.15
C -1.00 0.24 -2.23
O 0.38 -0.97 -0.77
C 1.10 -0.30 1.41
H 1.57 -2.35 4.05
H -2.36 1.32 -3.47
H -1.78 -1.03 0.83
C 0.67 -1.30 0.54
H -3.96 -0.02 0.26
H 2.15 -0.18 4.52
O 1.22 1.86 -1.55
C -2.24 0.80 -2.53
H -4.26 1.16 -1.90

Harmonic vibrations (cm^-1): 28, 58, 67, 75, 111, 131, 157, 161, 191, 210, 227, 262, 267, 287, 300, 347, 360, 383, 406, 449, 464, 504, 526, 558, 567, 602, 614, 626, 663, 709, 731, 746, 764, 766, 776, 801, 844, 851, 883, 887, 901, 945, 954, 968, 969, 994, 1037, 1060, 1069, 1099, 1135, 1156, 1176, 1185, 1196, 1214, 1254, 1258, 1271, 1290, 1302, 1311, 1321, 1327, 1340, 1366, 1376, 1394, 1440, 1443, 1481, 1492, 1508, 1526, 1532, 1550, 1628, 1635, 1650, 1654, 1694, 3035, 3052, 3080, 3151, 3151, 3172, 3180, 3191, 3205, 3213, 3442, 3505, 3566, 3579, 3831
Zero-point energy: 723 kJ/mol
Entropy at 298.15 K (vibrations below 60 cm^-1 counted as 60): 546.4 J/(mol K)
Rotational constants (GHz): 0.613, 0.263, 0.247

NNc1cnccc1B(O)O, C5H8BN3O2:

19
NNc1cnccc1B(O)O C5H8BN3O2
C -1.91 1.44 1.08
C -0.76 0.83 1.55
O 2.24 -1.19 0.48
N -2.30 1.34 -0.19
C -0.37 -0.05 -0.63
C 0.05 0.07 0.71
H -2.54 2.03 1.73
H -1.90 0.54 -2.04
H 2.37 -0.79 2.99
O 1.56 -0.42 2.65
C -1.54 0.61 -1.02
H -0.68 -1.08 -3.23
H -0.48 0.95 2.59
B 1.35 -0.56 1.31
N 0.18 -0.64 -2.92
N 0.32 -0.83 -1.54
H 0.11 0.35 -3.14
H 3.02 -1.55 0.90
H 1.27 -1.06 -1.29

Harmonic vibrations (cm^-1): 48, 112, 118, 184, 225, 261, 341, 346, 370, 408, 421, 524, 528, 541, 566, 582, 664, 676, 741, 781, 847, 848, 920, 948, 953, 984, 1014, 1086, 1111, 1167, 1223, 1246, 1291, 1330, 1343, 1384, 1396, 1454, 1497, 1542, 1598, 1645, 1694, 3180, 3183, 3204, 3452, 3558, 3635, 3875, 3886
Zero-point energy: 388 kJ/mol
Entropy at 298.15 K (vibrations below 60 cm^-1 counted as 60): 412.1 J/(mol K)
Rotational constants (GHz): 1.382, 1.062, 0.604

NNc1cnccc1C(=O)N[C@H]1NCCC[C@@]1(Cl)Br, C11H15BrClN5O:

34
NNc1cnccc1C(=O)N[C@H]1NCCC[C@@]1(Cl)Br C11H15BrClN5O
C -2.02 -0.76 -0.33
H 3.38 2.88 1.62
H -3.18 -3.49 2.87
H 1.97 0.05 -2.01
C -0.56 -0.75 -0.05
N -2.42 -2.40 1.41
N 0.10 0.39 -0.41
C 3.23 1.99 1.01
Br 0.94 3.39 0.06
H 4.14 0.93 -2.14
H -3.01 -4.31 1.46
H 3.59 1.13 1.59
O 0.02 -1.71 0.45
C 3.98 2.07 -0.31
Cl 0.96 1.44 2.37
C -4.26 -1.55 0.06
N -3.28 -3.42 1.86
H 4.04 -0.05 -0.67
C 1.49 0.58 -0.13
H -0.43 1.20 -0.69
H 5.05 2.11 -0.11
N -4.77 -0.77 -0.88
N 2.21 0.79 -1.37
H -1.95 0.68 -1.95
H -4.94 -2.18 0.61
H 3.70 2.97 -0.85
H 1.83 -0.31 0.42
C -3.93 0.01 -1.58
C 3.66 0.85 -1.16
C -2.89 -1.60 0.39
H -1.44 -2.60 1.35
H -4.38 0.62 -2.35
C -2.58 0.05 -1.33
C 1.74 1.77 0.81

Harmonic vibrations (cm^-1): 13, 27, 46, 54, 107, 113, 131, 154, 162, 186, 202, 223, 263, 267, 281, 289, 317, 355, 384, 391, 436, 456, 473, 511, 519, 546, 554, 562, 600, 624, 676, 706, 725, 763, 803, 819, 835, 840, 868, 891, 904, 942, 958, 971, 989, 993, 1008, 1079, 1090, 1107, 1131, 1148, 1155, 1167, 1192, 1216, 1222, 1250, 1277, 1280, 1302, 1314, 1325, 1335, 1354, 1365, 1382, 1384, 1414, 1459, 1475, 1480, 1486, 1490, 1512, 1538, 1555, 1616, 1635, 1694, 1715, 2951, 3008, 3038, 3060, 3101, 3110, 3116, 3181, 3198, 3220, 3478, 3537, 3538, 3584, 3616
Zero-point energy: 711 kJ/mol
Entropy at 298.15 K (vibrations below 60 cm^-1 counted as 60): 575.5 J/(mol K)
Rotational constants (GHz): 0.505, 0.154, 0.143